Bond lengths and angles, calculated (isolated molecules, atoms numbered as in the SMILES, hydrogens last)

**C=C(/C=C/B(O)O)C(=O)OC**

{"bond": "C1=C2", "length_angstrom": 1.340}
{"bond": "C2-C3", "length_angstrom": 1.470}
{"bond": "C3=C4", "length_angstrom": 1.342}
{"bond": "C4-B5", "length_angstrom": 1.558}
{"bond": "B5-O6", "length_angstrom": 1.367}
{"bond": "B5-O7", "length_angstrom": 1.361}
{"bond": "C2-C8", "length_angstrom": 1.492}
{"bond": "C8=O9", "length_angstrom": 1.208}
{"bond": "C8-O10", "length_angstrom": 1.339}
{"bond": "O10-C11", "length_angstrom": 1.431}
{"bond": "C1-H12", "length_angstrom": 1.078}
{"bond": "C1-H13", "length_angstrom": 1.081}
{"bond": "C3-H14", "length_angstrom": 1.085}
{"bond": "C4-H15", "length_angstrom": 1.086}
{"bond": "O6-H16", "length_angstrom": 0.957}
{"bond": "O7-H17", "length_angstrom": 0.959}
{"bond": "C11-H18", "length_angstrom": 1.087}
{"bond": "C11-H19", "length_angstrom": 1.086}
{"bond": "C11-H20", "length_angstrom": 1.084}

{"angle": "C1-C2-C3", "value_degrees": 124.2}
{"angle": "C1-C2-C8", "value_degrees": 120.8}
{"angle": "C3-C2-C8", "value_degrees": 115.0}
{"angle": "C2-C3-C4", "value_degrees": 125.6}
{"angle": "C3-C4-B5", "value_degrees": 123.6}
{"angle": "C4-B5-O6", "value_degrees": 124.3}
{"angle": "C4-B5-O7", "value_degrees": 117.8}
{"angle": "O6-B5-O7", "value_degrees": 117.9}
{"angle": "C2-C8-O9", "value_degrees": 123.5}
{"angle": "C2-C8-O10", "value_degrees": 113.3}
{"angle": "O9-C8-O10", "value_degrees": 123.2}
{"angle": "C8-O10-C11", "value_degrees": 114.3}

**C=C(/C=C/B(O)O)C(F)F**

{"bond": "C1=C2", "length_angstrom": 1.339}
{"bond": "C2-C3", "length_angstrom": 1.461}
{"bond": "C3=C4", "length_angstrom": 1.344}
{"bond": "C4-B5", "length_angstrom": 1.556}
{"bond": "B5-O6", "length_angstrom": 1.368}
{"bond": "B5-O7", "length_angstrom": 1.362}
{"bond": "C2-C8", "length_angstrom": 1.498}
{"bond": "C8-F9", "length_angstrom": 1.361}
{"bond": "C8-F10", "length_angstrom": 1.361}
{"bond": "C1-H11", "length_angstrom": 1.081}
{"bond": "C1-H12", "length_angstrom": 1.081}
{"bond": "C3-H13", "length_angstrom": 1.085}
{"bond": "C4-H14", "length_angstrom": 1.084}
{"bond": "O6-H15", "length_angstrom": 0.957}
{"bond": "O7-H16", "length_angstrom": 0.959}
{"bond": "C8-H17", "length_angstrom": 1.089}

{"angle": "C1-C2-C3", "value_degrees": 121.5}
{"angle": "C1-C2-C8", "value_degrees": 117.8}
{"angle": "C3-C2-C8", "value_degrees": 120.6}
{"angle": "C2-C3-C4", "value_degrees": 126.9}
{"angle": "C3-C4-B5", "value_degrees": 121.2}
{"angle": "C4-B5-O6", "value_degrees": 123.0}
{"angle": "C4-B5-O7", "value_degrees": 119.1}
{"angle": "O6-B5-O7", "value_degrees": 117.9}
{"angle": "C2-C8-F9", "value_degrees": 111.1}
{"angle": "C2-C8-F10", "value_degrees": 111.1}
{"angle": "F9-C8-F10", "value_degrees": 106.5}

**C=C(/C=C\B(O)O)C(F)F**

{"bond": "C1=C2", "length_angstrom": 1.336}
{"bond": "C2-C3", "length_angstrom": 1.474}
{"bond": "C3=C4", "length_angstrom": 1.343}
{"bond": "C4-B5", "length_angstrom": 1.566}
{"bond": "B5-O6", "length_angstrom": 1.361}
{"bond": "B5-O7", "length_angstrom": 1.364}
{"bond": "C2-C8", "length_angstrom": 1.498}
{"bond": "C8-F9", "length_angstrom": 1.361}
{"bond": "C8-F10", "length_angstrom": 1.359}
{"bond": "C1-H11", "length_angstrom": 1.080}
{"bond": "C1-H12", "length_angstrom": 1.082}
{"bond": "C3-H13", "length_angstrom": 1.084}
{"bond": "C4-H14", "length_angstrom": 1.085}
{"bond": "O6-H15", "length_angstrom": 0.960}
{"bond": "O7-H16", "length_angstrom": 0.958}
{"bond": "C8-H17", "length_angstrom": 1.089}

{"angle": "C1-C2-C3", "value_degrees": 124.6}
{"angle": "C1-C2-C8", "value_degrees": 118.7}
{"angle": "C3-C2-C8", "value_degrees": 116.7}
{"angle": "C2-C3-C4", "value_degrees": 126.3}
{"angle": "C3-C4-B5", "value_degrees": 129.4}
{"angle": "C4-B5-O6", "value_degrees": 116.1}
{"angle": "C4-B5-O7", "value_degrees": 126.0}
{"angle": "O6-B5-O7", "value_degrees": 117.9}
{"angle": "C2-C8-F9", "value_degrees": 110.1}
{"angle": "C2-C8-F10", "value_degrees": 110.4}
{"angle": "F9-C8-F10", "value_degrees": 106.6}

**C=C(/C=C/B(O)O)C1CC1**

{"bond": "C1=C2", "length_angstrom": 1.342}
{"bond": "C2-C3", "length_angstrom": 1.463}
{"bond": "C3=C4", "length_angstrom": 1.346}
{"bond": "C4-B5", "length_angstrom": 1.553}
{"bond": "B5-O6", "length_angstrom": 1.363}
{"bond": "B5-O7", "length_angstrom": 1.371}
{"bond": "C2-C8", "length_angstrom": 1.486}
{"bond": "C8-C9", "length_angstrom": 1.508}
{"bond": "C9-C10", "length_angstrom": 1.504}
{"bond": "C10-C8", "length_angstrom": 1.499}
{"bond": "C1-H11", "length_angstrom": 1.081}
{"bond": "C1-H12", "length_angstrom": 1.080}
{"bond": "C3-H13", "length_angstrom": 1.085}
{"bond": "C4-H14", "length_angstrom": 1.086}
{"bond": "O6-H15", "length_angstrom": 0.959}
{"bond": "O7-H16", "length_angstrom": 0.956}
{"bond": "C8-H17", "length_angstrom": 1.083}
{"bond": "C9-H18", "length_angstrom": 1.080}
{"bond": "C9-H19", "length_angstrom": 1.079}
{"bond": "C10-H20", "length_angstrom": 1.079}
{"bond": "C10-H21", "length_angstrom": 1.079}

{"angle": "C1-C2-C3", "value_degrees": 119.4}
{"angle": "C1-C2-C8", "value_degrees": 122.7}
{"angle": "C3-C2-C8", "value_degrees": 118.0}
{"angle": "C2-C3-C4", "value_degrees": 125.7}
{"angle": "C3-C4-B5", "value_degrees": 121.8}
{"angle": "C4-B5-O6", "value_degrees": 119.4}
{"angle": "C4-B5-O7", "value_degrees": 123.2}
{"angle": "O6-B5-O7", "value_degrees": 117.4}
{"angle": "C2-C8-C9", "value_degrees": 119.4}
{"angle": "C2-C8-C10", "value_degrees": 121.6}
{"angle": "C9-C8-C10", "value_degrees": 60.0}
{"angle": "C8-C9-C10", "value_degrees": 59.7}
{"angle": "C9-C10-C8", "value_degrees": 60.3}

**C=C(/C=C\B(O)O)C1CC1**

{"bond": "C1=C2", "length_angstrom": 1.342}
{"bond": "C2-C3", "length_angstrom": 1.465}
{"bond": "C3=C4", "length_angstrom": 1.345}
{"bond": "C4-B5", "length_angstrom": 1.566}
{"bond": "B5-O6", "length_angstrom": 1.370}
{"bond": "B5-O7", "length_angstrom": 1.362}
{"bond": "C2-C8", "length_angstrom": 1.486}
{"bond": "C8-C9", "length_angstrom": 1.499}
{"bond": "C9-C10", "length_angstrom": 1.502}
{"bond": "C10-C8", "length_angstrom": 1.511}
{"bond": "C1-H11", "length_angstrom": 1.082}
{"bond": "C1-H12", "length_angstrom": 1.080}
{"bond": "C3-H13", "length_angstrom": 1.085}
{"bond": "C4-H14", "length_angstrom": 1.088}
{"bond": "O6-H15", "length_angstrom": 0.957}
{"bond": "O7-H16", "length_angstrom": 0.960}
{"bond": "C8-H17", "length_angstrom": 1.081}
{"bond": "C9-H18", "length_angstrom": 1.079}
{"bond": "C9-H19", "length_angstrom": 1.079}
{"bond": "C10-H20", "length_angstrom": 1.079}
{"bond": "C10-H21", "length_angstrom": 1.080}

{"angle": "C1-C2-C3", "value_degrees": 119.1}
{"angle": "C1-C2-C8", "value_degrees": 122.3}
{"angle": "C3-C2-C8", "value_degrees": 118.6}
{"angle": "C2-C3-C4", "value_degrees": 127.4}
{"angle": "C3-C4-B5", "value_degrees": 130.8}
{"angle": "C4-B5-O6", "value_degrees": 121.6}
{"angle": "C4-B5-O7", "value_degrees": 120.9}
{"angle": "O6-B5-O7", "value_degrees": 117.2}
{"angle": "C2-C8-C9", "value_degrees": 121.3}
{"angle": "C2-C8-C10", "value_degrees": 119.4}
{"angle": "C9-C8-C10", "value_degrees": 59.9}
{"angle": "C8-C9-C10", "value_degrees": 60.5}
{"angle": "C9-C10-C8", "value_degrees": 59.6}

**C=C(/C=C/B(O)O)CC(C)=O**

{"bond": "C1=C2", "length_angstrom": 1.342}
{"bond": "C2-C3", "length_angstrom": 1.461}
{"bond": "C3=C4", "length_angstrom": 1.346}
{"bond": "C4-B5", "length_angstrom": 1.556}
{"bond": "B5-O6", "length_angstrom": 1.362}
{"bond": "B5-O7", "length_angstrom": 1.368}
{"bond": "C2-C8", "length_angstrom": 1.504}
{"bond": "C8-C9", "length_angstrom": 1.523}
{"bond": "C9-C10", "length_angstrom": 1.505}
{"bond": "C9=O11", "length_angstrom": 1.211}
{"bond": "C1-H12", "length_angstrom": 1.081}
{"bond": "C1-H13", "length_angstrom": 1.081}
{"bond": "C3-H14", "length_angstrom": 1.085}
{"bond": "C4-H15", "length_angstrom": 1.086}
{"bond": "O6-H16", "length_angstrom": 0.959}
{"bond": "O7-H17", "length_angstrom": 0.957}
{"bond": "C8-H18", "length_angstrom": 1.092}
{"bond": "C8-H19", "length_angstrom": 1.089}
{"bond": "C10-H20", "length_angstrom": 1.091}
{"bond": "C10-H21", "length_angstrom": 1.090}
{"bond": "C10-H22", "length_angstrom": 1.085}

{"angle": "C1-C2-C3", "value_degrees": 119.9}
{"angle": "C1-C2-C8", "value_degrees": 121.6}
{"angle": "C3-C2-C8", "value_degrees": 118.5}
{"angle": "C2-C3-C4", "value_degrees": 125.7}
{"angle": "C3-C4-B5", "value_degrees": 121.7}
{"angle": "C4-B5-O6", "value_degrees": 119.1}
{"angle": "C4-B5-O7", "value_degrees": 123.0}
{"angle": "O6-B5-O7", "value_degrees": 117.9}
{"angle": "C2-C8-C9", "value_degrees": 113.8}
{"angle": "C8-C9-C10", "value_degrees": 116.9}
{"angle": "C8-C9-O11", "value_degrees": 121.0}
{"angle": "C10-C9-O11", "value_degrees": 122.1}